# Calculated bonds broken and formed (gas phase, 298.15 K, bond dissociation enthalpies in kcal/mol, machine-learned potential, ±0.6 kcal/mol)

C#CCOc1cccc(N)c1 + chloromethane, CCl → C#CCOc1cccc(C)c1 + NCl: ΔH 23.3 kcal/mol
  broken: C-N in C#CCOc1cccc(N)c1 104.1, C-Cl in chloromethane, CCl 83.6
  formed: C-C in C#CCOc1cccc(C)c1 103.1, N-Cl in NCl 61.3

O=C(CC=NO)Nc1cnco1 + hydrogen chloride, Cl → O=C(Cl)CC=NO + Nc1cnco1: ΔH 14.3 kcal/mol
  broken: C-N in O=C(CC=NO)Nc1cnco1 76.0, Cl-H in hydrogen chloride, Cl 103.0
  formed: C-Cl in O=C(Cl)CC=NO 83.8, N-H in Nc1cnco1 80.9

[N-]=[N+]=CC(=O)Cc1ccccc1 + hydrogen bromide, Br → bromobenzene, Brc1ccccc1 + CC(=O)C=[N+]=[N-]: ΔH 7.0 kcal/mol
  broken: C-C in [N-]=[N+]=CC(=O)Cc1ccccc1 97.9, Br-H in hydrogen bromide, Br 87.2
  formed: C-Br in bromobenzene, Brc1ccccc1 82.1, C-H in CC(=O)C=[N+]=[N-] 96.0